Bond dissociation enthalpy by substituent, calculated (gas phase, 298.15 K, ±0.6 kcal/mol)

substituent	molecule	product	bond dissociation enthalpy (kcal/mol)
cyclopropyl	NC(C(=O)NCc1ccccc1)C1CC1	NC(C(=O)[N]Cc1ccccc1)C1CC1 + [H]	107.2
amino	NC(N)C(=O)NCc1ccccc1	NC(N)C(=O)[N]Cc1ccccc1 + [H]	110.9
methoxycarbonyl	COC(=O)C(N)C(=O)NCc1ccccc1	COC(=O)C(N)C(=O)[N]Cc1ccccc1 + [H]	111.5
methoxy	COC(N)C(=O)NCc1ccccc1	COC(N)C(=O)[N]Cc1ccccc1 + [H]	109.5
phenyl	NC(C(=O)NCc1ccccc1)c1ccccc1	NC(C(=O)[N]Cc1ccccc1)c1ccccc1 + [H]	107.9
cyano	N#CC(N)C(=O)NCc1ccccc1	N#CC(N)C(=O)[N]Cc1ccccc1 + [H]	109.3
isopropyl	CC(C)C(N)C(=O)NCc1ccccc1	CC(C)C(N)C(=O)[N]Cc1ccccc1 + [H]	108.5
carbamoyl	NC(=O)C(N)C(=O)NCc1ccccc1	NC(=O)C(N)C(=O)[N]Cc1ccccc1 + [H]	111.5
carboxy	NC(C(=O)O)C(=O)NCc1ccccc1	NC(C(=O)O)C(=O)[N]Cc1ccccc1 + [H]	111.8
formyl	NC(C=O)C(=O)NCc1ccccc1	NC(C=O)C(=O)[N]Cc1ccccc1 + [H]	112.5
trifluoromethyl	NC(C(=O)NCc1ccccc1)C(F)(F)F	NC(C(=O)[N]Cc1ccccc1)C(F)(F)F + [H]	109.2
vinyl	C=CC(N)C(=O)NCc1ccccc1	C=CC(N)C(=O)[N]Cc1ccccc1 + [H]	109.9